Reaction thermochemistry (computed, isolated molecules, 298.15 K, ±0.9 kcal/mol)

reaction                                                                                                                          type                                                            heat of reaction (kcal/mol)
Nc1nnc(NC(=O)c2ncc[nH]2)o1 + carbon dioxide (O=C=O) -> Nc1nnc(NC(=O)c2ncc(C(=O)O)[nH]2)o1                                         reverse of the loss of carbon dioxide                           4.0
COC(=O)c1cnc(C(=O)Nc2nnc(N)o2)[nH]1 + water (O) -> Nc1nnc(NC(=O)c2ncc(C(=O)O)[nH]2)o1 + methanol (CO)                             reverse of the esterification with methanol                     5.3
Cc1cnc(C(=O)Nc2nnc(N)o2)[nH]1 + formic acid (O=CO) -> Nc1nnc(NC(=O)c2ncc(C(=O)O)[nH]2)o1 + methane (C)                            reverse of the exchange of groups with methane                  -8.4
Nc1nnc(NC(=O)c2nc([N+](=O)[O-])c(C(=O)O)[nH]2)o1 + water (O) -> Nc1nnc(NC(=O)c2ncc(C(=O)O)[nH]2)o1 + nitric acid (O[N+](=O)[O-])  reverse of the nitration of the aromatic ring with nitric acid  23.6